Reaction energies, calculated (isolated molecules, 298.15 K, ±2 to 6 kJ/mol)

| reaction | heat of reaction (kJ/mol) |
| --- | --- |
| CC=C([SiH3])C1CC1 + CCC → CC(C)C=C([SiH3])C1CC1 + C | -17.4 |
| CC(C)C(Br)C([SiH3])(Br)C1CC1 → CC(C)C=C([SiH3])C1CC1 + BrBr | 110.1 |
| CC + CCC=C([SiH3])C1CC1 → CC(C)C=C([SiH3])C1CC1 + C | -17.5 |
| CC(C)C(Cl)C([SiH3])C1CC1 → CC(C)C=C([SiH3])C1CC1 + Cl | 57.1 |
| CCCC([SiH3])=CC(C)C → CC(C)C=C([SiH3])C1CC1 + [H][H] | 151.8 |
| CC(C=C([SiH3])C1CC1)CCl + Cl → CC(C)C=C([SiH3])C1CC1 + ClCl | 120.6 |
| CC(C)CC(O)([SiH3])C1CC1 → CC(C)C=C([SiH3])C1CC1 + O | 18.3 |
| CC(C)CC([SiH3])C1CC1 → CC(C)C=C([SiH3])C1CC1 + [H][H] | 112.1 |
| CC(=O)CCC=CN + 2 O → CC(=O)CCC=C[N+](=O)[O-] + 3 [H][H] | 463.1 |
| CC=C[N+](=O)[O-] + CCC(C)=O → CC(=O)CCC=C[N+](=O)[O-] + C | -9.0 |
| COC(C)(O)CCC=C[N+](=O)[O-] → CC(=O)CCC=C[N+](=O)[O-] + CO | 34.5 |
| CC=O + CCCC=C[N+](=O)[O-] → CC(=O)CCC=C[N+](=O)[O-] + C | -40.2 |
| CC(=O)CCC(O)C[N+](=O)[O-] → CC(=O)CCC=C[N+](=O)[O-] + O | 55.0 |
| CC(=O)CCC(Br)C(Br)[N+](=O)[O-] → CC(=O)CCC=C[N+](=O)[O-] + BrBr | 93.8 |
| CC(=O)CCC1CC=CCC1[N+](=O)[O-] → CC(=O)CCC=C[N+](=O)[O-] + C=CC=C | 179.0 |
| CC(O)CCC=C[N+](=O)[O-] → CC(=O)CCC=C[N+](=O)[O-] + [H][H] | 57.4 |
| O=[N+]([O-])c1ccc2c(S(=O)(=O)C3CCNC4NCCC4CC3)nncc2c1 + O → O=S(=O)(c1nncc2ccccc12)C1CCNC2NCCC2CC1 + O[N+](=O)[O-] | 95.4 |
| O=[N+]([O-])c1nnc(S(=O)(=O)C2CCNC3NCCC3CC2)c2ccccc12 + O → O=S(=O)(c1nncc2ccccc12)C1CCNC2NCCC2CC1 + O[N+](=O)[O-] | 79.5 |
| O=S(=O)(c1nncc2ccccc12)C1CCNC2NCCC2C(Cl)C1 + Cl → O=S(=O)(c1nncc2ccccc12)C1CCNC2NCCC2CC1 + ClCl | 120.1 |
| O=S(=O)(c1nncc2cc(Cl)ccc12)C1CCNC2NCCC2CC1 + Cl → O=S(=O)(c1nncc2ccccc12)C1CCNC2NCCC2CC1 + ClCl | 113.8 |
| O=S(=O)(c1nnc(Cl)c2ccccc12)C1CCNC2NCCC2CC1 + Cl → O=S(=O)(c1nncc2ccccc12)C1CCNC2NCCC2CC1 + ClCl | 110.6 |
| Cc1ccc(-c2ccc(C=O)cc2)cc1 + FC(F)F → O=Cc1ccc(-c2ccc(C(F)(F)F)cc2)cc1 + C | -20.5 |
| O=Cc1ccc(-c2ccc(C(F)(F)F)cc2)cc1[N+](=O)[O-] + O → O=Cc1ccc(-c2ccc(C(F)(F)F)cc2)cc1 + O[N+](=O)[O-] | 101.0 |
| O=Cc1ccc(-c2ccc(C(F)(F)F)c([N+](=O)[O-])c2)cc1 + O → O=Cc1ccc(-c2ccc(C(F)(F)F)cc2)cc1 + O[N+](=O)[O-] | 90.8 |
| COC(O)c1ccc(-c2ccc(C(F)(F)F)cc2)cc1 → O=Cc1ccc(-c2ccc(C(F)(F)F)cc2)cc1 + CO | 35.3 |
| OCc1ccc(-c2ccc(C(F)(F)F)cc2)cc1 → O=Cc1ccc(-c2ccc(C(F)(F)F)cc2)cc1 + [H][H] | 58.4 |
| O=C(O)c1ccc(-c2ccc(C(F)(F)F)cc2)cc1 + O → O=Cc1ccc(-c2ccc(C(F)(F)F)cc2)cc1 + OO | 365.1 |
| OC(O)c1ccc(-c2ccc(C(F)(F)F)cc2)cc1 → O=Cc1ccc(-c2ccc(C(F)(F)F)cc2)cc1 + O | 14.8 |
| CN=Cc1ccc(-c2ccc(C(F)(F)F)cc2)cc1 + O → O=Cc1ccc(-c2ccc(C(F)(F)F)cc2)cc1 + CN | 23.2 |
| NC(=S)CC(Cl)C(=O)O + Cl → NC(=S)CCC(=O)O + ClCl | 102.6 |
| CNC(=O)CCC(N)=S + O → NC(=S)CCC(=O)O + CN | 33.2 |
| CCCC(=O)O + NC=S → NC(=S)CCC(=O)O + C | -40.8 |
| CCC(N)=S + O=C=O → NC(=S)CCC(=O)O | 17.0 |
| NC(=S)C(Cl)CC(=O)O + Cl → NC(=S)CCC(=O)O + ClCl | 112.6 |
| COC(=O)CCC(N)=S + O → NC(=S)CCC(=O)O + CO | 21.7 |
| CCCC(C)C(Cl)C=O + Cl → CCCC(C)CC=O + ClCl | 118.7 |
| CCCC(CCl)CC=O + Cl → CCCC(C)CC=O + ClCl | 124.8 |
| CCCC(C)CC(O)O → CCCC(C)CC=O + O | 26.4 |
| CCCC(C)CC=NC + O → CCCC(C)CC=O + CN | 16.1 |
| CC(C)CC=O + CCC → CCCC(C)CC=O + C | -8.9 |
| CCCC(C)CC=NO + O → CCCC(C)CC=O + NO | 52.0 |
| CCCC(C)CC(=O)O + O → CCCC(C)CC=O + OO | 372.3 |
| CCCC(C)CC(O)OC → CCCC(C)CC=O + CO | 46.3 |
| CC + O=CCC=[O+][O-] → CC(=O)CC=[O+][O-] + C | -46.2 |
| O=C(CCl)CC=[O+][O-] + Cl → CC(=O)CC=[O+][O-] + ClCl | 107.1 |
| COC(C)(O)CC=[O+][O-] → CC(=O)CC=[O+][O-] + CO | 21.1 |
| CC(=O)C(Cl)C=[O+][O-] + Cl → CC(=O)CC=[O+][O-] + ClCl | 101.8 |
| CC(O)(C#N)CC=[O+][O-] → CC(=O)CC=[O+][O-] + C#N | 45.7 |
| CN=C(C)CC=[O+][O-] + O → CC(=O)CC=[O+][O-] + CN | 2.9 |
| CC=O + CCC=[O+][O-] → CC(=O)CC=[O+][O-] + C | -36.9 |
| CC(CC=[O+][O-])=NO + O → CC(=O)CC=[O+][O-] + NO | 48.4 |
| Cc1nc(C=O)no1 + [H][H] → Cc1nc(CO)no1 | -89.6 |
| OCc1noc(CCl)n1 + Cl → Cc1nc(CO)no1 + ClCl | 91.8 |
| Cc1nc(C(O)Cl)no1 + Cl → Cc1nc(CO)no1 + ClCl | 130.1 |